**Geometry (calculated, gas phase, Å, at the energy minimum)**

COC(=O)[C@H]1Cc2nc([C@@H](N)C(F)F)[nH]c2SCN1, C10H14F2N4O2S

33
COC(=O)[C@H]1Cc2nc([C@@H](N)C(F)F)[nH]c2SCN1 C10H14F2N4O2S
F -2.895 -4.565 1.091
H 3.946 0.818 -3.847
O 3.041 0.307 -2.049
C -0.355 3.058 -0.108
C 0.114 0.039 0.848
H -4.291 -2.665 2.456
C -2.392 -2.381 1.786
N -1.871 0.056 1.775
F -2.886 -3.000 -0.430
C -1.519 -1.210 1.459
N 1.019 2.762 -0.406
C 1.430 0.399 0.242
C 1.303 1.425 -0.891
N -3.758 -1.933 2.008
H 5.007 0.858 -2.429
C -0.830 0.875 1.394
C 4.189 0.328 -2.908
H -0.505 4.135 -0.153
C 2.562 1.513 -1.736
H 1.870 -0.517 -0.143
H 0.518 1.064 -1.577
H -1.064 2.568 -0.784
H 4.446 -0.712 -3.071
C -2.257 -3.431 0.695
H -2.032 -2.845 2.707
H 1.425 3.441 -1.035
S -0.854 2.603 1.585
H 2.100 0.819 0.996
H -4.201 -1.749 1.116
O 3.048 2.546 -2.124
N -0.337 -1.263 0.886
H -2.743 0.322 2.199
H -1.226 -3.665 0.447

Rotational constants (GHz): 0.526, 0.178, 0.141

C1CC[C@H]2CCC[C@H]3CCN[C@H]3[C@H]2CC1, C14H25N

40
C1CC[C@H]2CCC[C@H]3CCN[C@H]3[C@H]2CC1 C14H25N
H 1.605 -2.930 0.645
H 3.017 -0.586 -0.687
C 2.536 -1.054 0.175
H 1.815 1.425 -0.735
C -3.496 0.211 0.632
H -2.552 -1.405 1.513
H 0.763 2.271 2.005
C -2.820 1.420 0.011
C 2.135 -2.479 -0.196
N -2.379 -0.720 0.794
C -0.500 2.481 0.266
C 0.007 -0.587 0.209
H 3.048 -3.064 -0.316
H -3.958 0.500 1.584
H 1.701 -0.645 -2.277
H 0.426 -1.492 -3.104
H -3.421 2.327 0.073
H -4.267 -0.225 -0.002
C 0.832 -1.285 -2.112
H 1.868 -3.146 -2.237
H -0.062 -1.647 0.476
H -0.819 -0.083 2.089
H 0.405 -3.219 -1.290
C 0.875 2.404 0.924
H 3.306 -1.094 0.949
H -0.907 3.487 0.396
H -2.592 1.224 -1.038
H 1.384 3.360 0.785
H -1.810 1.884 1.815
C -1.530 1.510 0.824
C -0.228 -0.535 -1.299
C 1.771 1.309 0.353
H 1.375 -0.225 1.774
H -1.206 -0.983 -1.479
C -1.128 0.029 1.043
C 1.287 -2.605 -1.488
H -0.387 2.342 -0.811
C 1.397 -0.137 0.680
H 2.792 1.468 0.713
H -0.284 0.494 -1.656

Rotational constants (GHz): 0.918, 0.492, 0.388

C1CC[C@H]2CCC[C@H]3CCN[C@@H]3[C@@H]2CC1, C14H25N

40
C1CC[C@H]2CCC[C@H]3CCN[C@@H]3[C@@H]2CC1 C14H25N
H -3.244 1.087 -1.546
H -1.946 0.846 -2.695
H -1.780 0.744 0.336
H -1.082 -1.315 0.502
H -3.528 -1.055 -2.539
C -0.550 -2.314 -1.308
H 0.019 -1.513 2.542
H 0.384 -2.605 -1.799
H 1.646 4.078 0.455
H -0.126 0.978 1.800
H 1.625 0.110 3.394
C -1.318 0.882 -0.646
N 1.261 2.237 -0.502
H -3.039 -1.357 -0.888
H 0.751 -3.042 0.670
C -0.002 0.099 -0.687
H 2.575 2.352 1.936
H -1.921 -2.690 -2.899
H -1.091 1.944 -0.753
C -0.215 -1.344 -0.167
H 2.690 -0.138 2.023
C 1.484 2.389 1.862
H 2.055 0.326 -0.154
C 1.119 0.860 0.032
H 1.092 2.803 2.791
H 2.197 2.352 -0.864
C -1.529 -1.817 -2.374
C 1.074 3.167 0.619
C 1.024 -1.498 2.109
C 0.942 0.993 1.559
H -0.950 -3.226 -0.856
H 0.019 3.443 0.686
H -0.995 -1.231 -3.126
H 0.321 0.045 -1.733
H 1.885 -1.828 0.145
C -2.332 0.513 -1.726
C 0.926 -1.963 0.655
C -2.687 -0.967 -1.848
H 1.610 -2.228 2.673
C 1.638 -0.120 2.325

Rotational constants (GHz): 0.907, 0.484, 0.358